**Acidities of CN(C=CN)CO, computed (isolated molecules, 298.15 K, machine-learned potential, ±1.8 kJ/mol)**

ion formed	atom	deprotonation enthalpy (kJ/mol)
CN(C=C[NH-])CO	N	1515
CN(C=CN)C[O-]	O	1551